Effects of one substituent, calculated (isolated molecules, 298.15 K, ±2 kJ/mol):

**Bond dissociation enthalpy**

substituent: molecule | product | bond dissociation enthalpy (kJ/mol)
methoxy: COc1cccc(C(C)=O)c1 | COc1[c]ccc(C(C)=O)c1 + [H] | 475
formyl: CC(=O)c1cccc(C=O)c1 | CC(=O)c1cc[c]c(C=O)c1 + [H] | 475
carbamoyl: CC(=O)c1cccc(C(N)=O)c1 | CC(=O)c1cc[c]c(C(N)=O)c1 + [H] | 465
carboxymethyl: CC(=O)c1cccc(CC(=O)O)c1 | CC(=O)c1cc[c]c(CC(=O)O)c1 + [H] | 472
dimethylamino: CC(=O)c1cccc(N(C)C)c1 | CC(=O)c1cc[c]c(N(C)C)c1 + [H] | 466
ethyl: CCc1cccc(C(C)=O)c1 | CCc1[c]ccc(C(C)=O)c1 + [H] | 471
cyclopropyl: CC(=O)c1cccc(C2CC2)c1 | CC(=O)c1cc[c]c(C2CC2)c1 + [H] | 470
chloromethyl: CC(=O)c1cccc(CCl)c1 | CC(=O)c1cc[c]c(CCl)c1 + [H] | 474
acetoxy: CC(=O)Oc1cccc(C(C)=O)c1 | CC(=O)Oc1[c]ccc(C(C)=O)c1 + [H] | 476
methoxycarbonyl: COC(=O)c1cccc(C(C)=O)c1 | COC(=O)c1[c]ccc(C(C)=O)c1 + [H] | 476
bromo: CC(=O)c1cccc(Br)c1 | CC(=O)c1cc[c]c(Br)c1 + [H] | 478
carboxy: CC(=O)c1cccc(C(=O)O)c1 | CC(=O)c1cc[c]c(C(=O)O)c1 + [H] | 477
chloro: CC(=O)c1cccc(Cl)c1 | CC(=O)c1cc[c]c(Cl)c1 + [H] | 480
fluoro: CC(=O)c1cccc(F)c1 | CC(=O)c1cc[c]c(F)c1 + [H] | 483
benzyl: CC(=O)c1cccc(Cc2ccccc2)c1 | CC(=O)c1cc[c]c(Cc2ccccc2)c1 + [H] | 472
mercapto: CC(=O)c1cccc(S)c1 | CC(=O)c1cc[c]c(S)c1 + [H] | 474
amino: CC(=O)c1cccc(N)c1 | CC(=O)c1cc[c]c(N)c1 + [H] | 474
allyl: C=CCc1cccc(C(C)=O)c1 | C=CCc1[c]ccc(C(C)=O)c1 + [H] | 472
H: acetophenone, CC(=O)c1ccccc1 | CC(=O)c1cc[c]cc1 + [H] | 472
2-hydroxyethyl: CC(=O)c1cccc(CCO)c1 | CC(=O)c1cc[c]c(CCO)c1 + [H] | 473

**Deprotonation enthalpy**

substituent: molecule | product | deprotonation enthalpy (kJ/mol)
methylsulfonyl: CS(=O)(=O)c1cccc(NCS)c1 | CS(=O)(=O)c1cccc([N-]CS)c1 | 1444
benzyl: SCNc1cccc(Cc2ccccc2)c1 | SC[N-]c1cccc(Cc2ccccc2)c1 | 1488
formyl: O=Cc1cccc(NCS)c1 | O=Cc1cccc([N-]CS)c1 | 1459
isopropyl: CC(C)c1cccc(NCS)c1 | CC(C)c1cccc([N-]CS)c1 | 1492
ethynyl: C#Cc1cccc(NCS)c1 | C#Cc1cccc([N-]CS)c1 | 1476
ethyl: CCc1cccc(NCS)c1 | CCc1cccc([N-]CS)c1 | 1493
methoxy: COc1cccc(NCS)c1 | COc1cccc([N-]CS)c1 | 1490
chloro: SCNc1cccc(Cl)c1 | SC[N-]c1cccc(Cl)c1 | 1468
acetoxy: CC(=O)Oc1cccc(NCS)c1 | CC(=O)Oc1cccc([N-]CS)c1 | 1481
hydroxy: Oc1cccc(NCS)c1 | Oc1cccc([N-]CS)c1 | 1484
methyl: Cc1cccc(NCS)c1 | Cc1cccc([N-]CS)c1 | 1494
nitro: O=[N+]([O-])c1cccc(NCS)c1 | O=[N+]([O-])c1cccc([N-]CS)c1 | 1443
amino: Nc1cccc(NCS)c1 | Nc1cccc([N-]CS)c1 | 1496
vinyl: C=Cc1cccc(NCS)c1 | C=Cc1cccc([N-]CS)c1 | 1484
acetyl: CC(=O)c1cccc(NCS)c1 | CC(=O)c1cccc([N-]CS)c1 | 1468
trifluoromethyl: FC(F)(F)c1cccc(NCS)c1 | FC(F)(F)c1cccc([N-]CS)c1 | 1458
tert-butyl: CC(C)(C)c1cccc(NCS)c1 | CC(C)(C)c1cccc([N-]CS)c1 | 1491
methoxycarbonyl: COC(=O)c1cccc(NCS)c1 | COC(=O)c1cccc([N-]CS)c1 | 1473
methylthio: CSc1cccc(NCS)c1 | CSc1cccc([N-]CS)c1 | 1479
bromo: SCNc1cccc(Br)c1 | SC[N-]c1cccc(Br)c1 | 1465
cyano: N#Cc1cccc(NCS)c1 | N#Cc1cccc([N-]CS)c1 | 1445
dimethylamino: CN(C)c1cccc(NCS)c1 | CN(C)c1cccc([N-]CS)c1 | 1497
carbamoyl: NC(=O)c1cccc(NCS)c1 | NC(=O)c1cccc([N-]CS)c1 | 1464
H: SCNc1ccccc1 | SC[N-]c1ccccc1 | 1493
aminomethyl: NCc1cccc(NCS)c1 | NCc1cccc([N-]CS)c1 | 1484
cyclopropyl: SCNc1cccc(C2CC2)c1 | SC[N-]c1cccc(C2CC2)c1 | 1492
acetamido: CC(=O)Nc1cccc(NCS)c1 | CC(=O)Nc1cccc([N-]CS)c1 | 1478
phenyl: SCNc1cccc(-c2ccccc2)c1 | SC[N-]c1cccc(-c2ccccc2)c1 | 1480
mercapto: SCNc1cccc(S)c1 | SC[N-]c1cccc(S)c1 | 1474
carboxy: O=C(O)c1cccc(NCS)c1 | O=C(O)c1cccc([N-]CS)c1 | 1469
hydroxymethyl: OCc1cccc(NCS)c1 | OCc1cccc([N-]CS)c1 | 1477
fluoro: Fc1cccc(NCS)c1 | Fc1cccc([N-]CS)c1 | 1474